Bonds broken and formed, computed (gas phase, 298.15 K, bond dissociation enthalpies in kcal/mol, machine-learned potential, ±0.4 kcal/mol)

CN(C=O)CCl + hydrogen bromide (Br) → CN(C=O)C(Cl)Br + hydrogen ([H][H])
Broken: C-H in CN(C=O)CCl 97.0, Br-H in hydrogen bromide (Br) 87.2
Formed: C-Br in CN(C=O)C(Cl)Br 63.1, H-H in hydrogen ([H][H]) 104.1
ΔH = 184.2 - 167.2 = 17.0 kcal/mol